Calculated geometry (isolated molecules, Å, at the energy minimum)

**FC(F)[C@@H](c1cnccn1)c1nnns1, C7H5F2N5S**

Rotational constants (GHz): 0.905, 0.434, 0.341

20
FC(F)[C@@H](c1cnccn1)c1nnns1
F 2.445 -1.321 0.079
F 1.220 -0.953 1.846
C 0.050 -1.147 -1.733
N 1.268 2.660 0.993
C 1.892 -0.347 0.842
H -2.816 -2.633 -1.962
N -1.322 -0.420 0.065
C -2.045 -1.984 -1.570
H 0.996 -1.107 -2.256
S -1.008 1.852 1.628
N -0.475 3.327 2.205
C -0.162 -0.385 -0.583
H 2.687 0.262 1.267
H -3.212 -1.250 0.089
H 1.541 0.887 -0.824
N -0.887 -1.948 -2.232
C 0.931 0.481 -0.015
C 0.459 1.646 0.799
C -2.265 -1.221 -0.432
N 0.704 3.601 1.794

**C=C[C@@H](c1cncn1CS(=O)(=O)N[P@](C)CCCO)S(=O)(=O)NC, C12H23N4O5PS2**

Rotational constants (GHz): 0.268, 0.166, 0.145

47
C=C[C@@H](c1cncn1CS(=O)(=O)N[P@](C)CCCO)S(=O)(=O)NC
H -3.504 2.494 1.326
H 0.916 1.067 1.421
O -3.465 -1.370 0.279
H 1.617 0.935 -4.284
C 2.067 -2.083 -2.552
N 2.090 -1.432 1.834
C -0.488 1.068 -4.013
H -3.776 2.031 3.025
N 0.866 0.617 -3.693
H 3.348 -0.822 0.204
H -1.472 -2.650 1.232
C 1.068 1.228 3.546
C 1.112 -1.246 -1.755
C -0.809 2.175 2.136
C 1.672 -2.862 -3.556
N 0.288 -1.811 0.586
O 0.448 1.253 -1.320
H -1.202 0.514 -3.412
C 2.380 -1.176 0.515
S 1.349 0.503 -2.152
C 1.288 -1.404 -0.281
H 0.258 -2.094 2.699
C -1.048 -2.261 0.311
N -1.747 0.403 0.386
S -2.204 -0.985 -0.266
H 0.465 0.348 3.785
C 0.668 1.790 2.200
H -4.332 0.969 1.723
O 0.852 2.251 4.517
H 1.125 1.916 5.371
P -1.965 0.752 2.092
H -0.620 2.133 -3.829
H -1.033 0.884 -0.162
H 2.380 -3.463 -4.108
H 0.632 -2.917 -3.848
C 0.836 -1.807 1.836
H -1.068 -3.035 -0.456
H 0.083 -1.449 -2.051
O -2.021 -0.882 -1.684
H -1.012 2.805 1.266
H 2.115 0.922 3.522
H -0.672 0.850 -5.061
C -3.547 1.660 2.025
O 2.752 0.772 -2.122
H 1.272 2.677 2.006
H -1.072 2.755 3.024
H 3.109 -2.023 -2.265

**CO[C@@H](CC(=O)O)C(=O)O, C5H8O5**

Rotational constants (GHz): 1.950, 0.972, 0.851

18
CO[C@@H](CC(=O)O)C(=O)O
H -0.454 -1.162 -1.353
H -2.297 1.110 1.495
C 1.350 0.477 0.171
H 3.159 -2.132 0.278
H -2.704 0.070 0.109
H 1.893 1.080 -0.559
O -0.795 -0.186 0.894
O -0.885 -0.490 -1.913
C 1.744 -0.961 -0.039
H -0.334 1.765 0.401
O 2.954 -1.209 0.479
C -0.665 0.713 -1.384
O -0.881 1.730 -1.987
C -0.144 0.742 0.063
C -2.170 0.116 1.061
O 1.104 -1.810 -0.610
H 1.700 0.777 1.156
H -2.575 -0.631 1.736

**C/N=C(\CCl)c1ccc(C)cc1, C10H12ClN**

Rotational constants (GHz): 1.592, 0.445, 0.361

24
C/N=C(\CCl)c1ccc(C)cc1
H 3.526 -1.111 2.738
Cl 1.992 -2.820 -1.157
C 3.375 -1.012 1.667
H -4.495 1.135 0.266
C -1.720 1.256 0.812
C 2.300 -1.068 -0.942
C -2.445 0.948 -0.344
C -0.437 0.776 1.003
H -3.847 2.565 -0.524
C -3.838 1.475 -0.534
H 4.128 -0.316 1.288
H 3.538 -1.987 1.202
H 3.370 -0.953 -0.817
C 0.173 -0.027 0.032
H 0.117 1.010 1.900
C -0.544 -0.336 -1.122
C -1.839 0.143 -1.302
N 2.037 -0.494 1.433
H -2.382 -0.117 -2.201
H -4.257 1.142 -1.482
C 1.547 -0.538 0.255
H 1.990 -0.578 -1.858
H -2.172 1.885 1.569
H -0.116 -0.977 -1.881

**NC(=O)CCl, C2H4ClNO**

Rotational constants (GHz): 9.752, 2.416, 1.960

9
NC(=O)CCl
H 1.814 0.430 0.232
H -1.518 0.402 0.736
C 0.883 0.578 -0.305
H 1.094 0.675 -1.364
O 0.480 -1.728 -0.466
N -1.192 -0.500 0.447
Cl 0.174 2.116 0.250
C 0.025 -0.659 -0.108
H -1.761 -1.315 0.578